Computed heats of reaction (gas phase, 298.15 K, ±0.019 eV)

reaction: heat of reaction (eV), Gibbs energy of reaction (eV)
- CC#CC#N + O → CC#CC(N)=O: -0.658, -0.283
- CC#CC#N + [H][H] → CC=CC#N: -1.799, -1.443
- CC#CC#N + C → C#CC#N + CC: 0.440, 0.438
- CC#CC#N + C → C#CC + CC#N: 0.127, 0.087
- CC#CC#N + ClCl → N#CC#CCCl + Cl: -0.924, -0.946